Conformers of O=[N+]([O-])C/N=C\CCc1ccccc1 (computed, gas phase, atoms numbered as in the SMILES, hydrogens last, ±0.4 kJ/mol):

conformer: shape | relative energy (kJ/mol)
1: O1-N2-C4-N5 46°; N2-C4-N5-C6 -145°; N5-C6-C7-C8 -95°; C6-C7-C8-C9 67°; C7-C8-C9-C10 79° | 0.00
2: O1-N2-C4-N5 -150°; N2-C4-N5-C6 -85°; N5-C6-C7-C8 -102°; C6-C7-C8-C9 70°; C7-C8-C9-C10 -92° | 0.06
3: O1-N2-C4-N5 -30°; N2-C4-N5-C6 81°; N5-C6-C7-C8 -123°; C6-C7-C8-C9 178°; C7-C8-C9-C10 -85° | 3.42
4: O1-N2-C4-N5 -131°; N2-C4-N5-C6 -119°; N5-C6-C7-C8 87°; C6-C7-C8-C9 58°; C7-C8-C9-C10 -96° | 4.78